Tautomers, computed (isolated molecules, 298.15 K, ±0.014 to 0.03 eV):

tautomer A: tautomer B | ΔH (A to B) (eV) | ΔG (A to B) (eV)
- CCC1=CC2=CC=CC([N+](=O)[O-])C2=N1: CCc1cc2cccc([N+](=O)[O-])c2[nH]1 | -1.831 | -1.788
- OCNC(O)=CS: O=C(CS)NCO | -0.864 | -0.870
- OCN=C(O)CS: O=C(CS)NCO | -0.636 | -0.641
- OCNC(O)C=S: O=C(CS)NCO | -1.217 | -1.242
- C=C(O)CNS(=O)(=O)c1cccc(N(C)C)c1: CC(=O)CNS(=O)(=O)c1cccc(N(C)C)c1 | -0.536 | -0.528
- CC(O)=CNS(=O)(=O)c1cccc(N(C)C)c1: CC(=O)CNS(=O)(=O)c1cccc(N(C)C)c1 | -0.288 | -0.290
- [N-]=[N+]=CC(O)=CC1CO1: [N-]=[N+]=CC(=O)CC1CO1 | -0.461 | -0.480
- N#CC1C=C(O)N(C2CC2)C1: N#CC1CC(=O)N(C2CC2)C1 | -1.078 | -1.094
- C=C(O)NC(NC(=O)c1ccccc1)C(C)C: CC(=O)NC(NC(=O)c1ccccc1)C(C)C | -1.184 | -1.220
- CC(O)=NC(NC(=O)c1ccccc1)C(C)C: CC(=O)NC(NC(=O)c1ccccc1)C(C)C | -0.375 | -0.428
- C=C(O)NC(N=C(O)c1ccccc1)C(C)C: CC(=O)NC(NC(=O)c1ccccc1)C(C)C | -1.580 | -1.630
- CC(=O)NC(N=C(O)c1ccccc1)C(C)C: CC(=O)NC(NC(=O)c1ccccc1)C(C)C | -0.342 | -0.380
- C=C(O)Oc1ccc(F)[nH]1: CC(=O)Oc1ccc(F)[nH]1 | -1.170 | -1.185
- CC(O)=CNC(=O)C(CBr)=C(O)O: CC(=O)CNC(=O)C(CBr)C(=O)O | -0.600 | -0.620
- CC(O)=CN=C(O)C(CBr)=C(O)O: CC(=O)CNC(=O)C(CBr)C(=O)O | -1.213 | -1.264
- C=C(O)CNC(=O)C(CBr)=C(O)O: CC(=O)CNC(=O)C(CBr)C(=O)O | -0.687 | -0.753
- C=C(O)CNC(O)=C(CBr)C(=O)O: CC(=O)CNC(=O)C(CBr)C(=O)O | -0.701 | -0.750